Bond strengths, computed (gas phase, 298.15 K, machine-learned potential, ±1.9 kJ/mol):

OCn1nnc(O)n1:

bond	radicals formed	bond dissociation enthalpy (kJ/mol)
C-O	[OH] + [CH2]n1nnc(O)n1	378
C-H	O[CH]n1nnc(O)n1 + [H]	381
C-N	[CH2]O + OC1=N[N]N=N1	383
O-H	[O]c1nnn(CO)n1 + [H]	389
O-H	[O]Cn1nnc(O)n1 + [H]	450
C-O	OCn1n[c]nn1 + [OH]	510

C#CC=C(C)CC:

bond	radicals formed	bond dissociation enthalpy (kJ/mol)
C-C	C#CC=C([CH2])C + [CH3]	301
C-H	C#CC=C(C)[CH]C + [H]	345
C-H	C#CC=C([CH2])CC + [H]	353
C-C	C#CC=[C]C + [CH2]C	419
C-H	C#CC=C(C)C[CH2] + [H]	425
C-C	C#CC=[C]CC + [CH3]	425
C-H	C#C[C]=C(C)CC + [H]	428
C-H	[C]#CC=C(C)CC + [H]	536
C-C	[C]#C + [CH]=C(C)CC	586